Isomers (calculated, isolated molecules, 298.15 K, ±1.3 kJ/mol)

**C15H17FN2O**

| isomer | relative enthalpy (kJ/mol) |
| --- | --- |
| F[C@@H]1CCCC[C@H]1OCc1nccc2ncccc12 | 0 |
| F[C@@H]1CCCC[C@@H]1OCc1nccc2ncccc12 | 2 |

**C12H24N6O2S**

| isomer | relative enthalpy (kJ/mol) |
| --- | --- |
| CN[C@@H]1C[C@H](NS(=O)(=O)c2cc(N)n(CN)c2)N[C@H](C)C1 | 0 |
| CN[C@@H]1C[C@H](NS(=O)(=O)c2cc(N)n(CN)c2)N[C@@H](C)C1 | 3 |
| CN[C@@H]1C[C@@H](NS(=O)(=O)c2cc(N)n(CN)c2)N[C@H](C)C1 | 9 |
| CN[C@@H]1C[C@@H](NS(=O)(=O)c2cc(N)n(CN)c2)N[C@@H](C)C1 | 25 |

**C7H9F**

| isomer | relative enthalpy (kJ/mol) |
| --- | --- |
| C=C/C=C/C=C/CF | 0 |
| C=C(C)C(=C)/C=C\F | 8 |
| C#C[C@@H]1CC[C@@H](F)C1 | 8 |
| C=CC(=C)/C=C/CF | 17 |
| F/C=C\C=C\C1CC1 | 43 |
| C#CCC[C@@H](F)C=C | 75 |
| C=CCC#CCCF | 77 |
| C#CC[C@@H]1CC[C@H]1F | 82 |
| CC#C[C@@H]1C[C@H]1CF | 91 |
| FCC#CC1CCC1 | 106 |
| FC=C=CCC1CC1 | 125 |
| FC[C@@H]1C=C1C1CC1 | 168 |